Calculated vibrations (isolated molecules, harmonic)

**C#CC[C@](N)(O)CCc1ccccc1, C12H15NO**

Vibrational wavenumbers, cm⁻¹: 30, 44, 58, 88, 120, 174, 207, 256, 327, 336, 351, 359, 390, 406, 412, 427, 453, 496, 528, 561, 616, 629, 639, 661, 712, 757, 772, 795, 856, 861, 870, 911, 932, 959, 972, 989, 996, 1005, 1019, 1050, 1069, 1093, 1115, 1150, 1172, 1198, 1216, 1228, 1240, 1276, 1302, 1327, 1331, 1355, 1382, 1397, 1454, 1469, 1479, 1485, 1496, 1533, 1632, 1653, 1663, 2166, 3036, 3046, 3074, 3088, 3115, 3133, 3164, 3177, 3186, 3194, 3206, 3461, 3495, 3586, 3785
Zero-point energy: 644 kJ/mol
Entropy at 298.15 K (vibrations below 60 cm^-1 counted as 60): 483.0 J/(mol K)
Rotational constants (GHz): 1.085, 0.474, 0.399

**CN(C)[C@](N)(O)C[SiH3], C4H14N2OSi**

Vibrational wavenumbers, cm⁻¹: 73, 139, 163, 171, 216, 229, 270, 276, 321, 373, 406, 422, 456, 498, 532, 553, 582, 657, 739, 788, 841, 902, 939, 955, 960, 977, 1006, 1067, 1071, 1081, 1122, 1190, 1194, 1246, 1266, 1284, 1344, 1384, 1440, 1459, 1476, 1499, 1510, 1515, 1532, 1641, 2239, 2243, 2265, 2969, 3001, 3053, 3097, 3098, 3102, 3149, 3170, 3506, 3597, 3804
Zero-point energy: 491 kJ/mol
Entropy at 298.15 K (vibrations below 60 cm^-1 counted as 60): 410.0 J/(mol K)
Rotational constants (GHz): 2.219, 1.294, 1.124